Calculated enthalpies of homolysis of CCOC1COSC1 (gas phase, 298.15 K, ±1.9 kJ/mol):

| bond | radicals formed | enthalpy of homolysis (kJ/mol) |
| --- | --- | --- |
| C-H | [CH2]COC1COSC1 + hydrogen atom, [H] | 429.7 |
| C-H | CCO[C]1COSC1 + hydrogen atom, [H] | 399.2 |
| C-H | CCOC1[CH]OSC1 + hydrogen atom, [H] | 397.5 |
| C-H | C[CH]OC1COSC1 + hydrogen atom, [H] | 396.3 |
| C-H | CCOC1[CH]SOC1 + hydrogen atom, [H] | 373.9 |
| C-C | methyl radical, [CH3] + [CH2]OC1COSC1 | 365.3 |
| C-O | ethyl radical, [CH2]C + [O]C1COSC1 | 361.1 |
| C-O | CC[O] + [CH]1COSC1 | 354.7 |